Bond lengths and angles of C=C[C@H](OC/C=C/C(=O)OC)c1ccncc1, calculated (gas phase, atoms numbered as in the SMILES, hydrogens last)

bond: length (Å)
- C1=C2: 1.331
- C2-C3: 1.503
- C3-O4: 1.416
- O4-C5: 1.409
- C5-C6: 1.487
- C6=C7: 1.332
- C7-C8: 1.477
- C8=O9: 1.207
- C8-O10: 1.344
- O10-C11: 1.431
- C3-C12: 1.511
- C12:C13: 1.393
- C13:C14: 1.387
- C14:N15: 1.337
- N15:C16: 1.333
- C16:C17: 1.392
- C17:C12: 1.388

angle: value (degrees)
- C1-C2-C3: 123.6
- C2-C3-O4: 111.2
- C2-C3-C12: 110.9
- O4-C3-C12: 108.1
- C3-O4-C5: 112.8
- O4-C5-C6: 110.2
- C5-C6-C7: 124.8
- C6-C7-C8: 119.8
- C7-C8-O9: 125.9
- C7-C8-O10: 110.7
- O9-C8-O10: 123.4
- C8-O10-C11: 114.3
- C3-C12-C13: 119.9
- C3-C12-C17: 122.4